# Isomers, computed (isolated molecules, 298.15 K, from a machine-learned potential, ±3 kJ/mol)

## C10H12N6O

{"isomer": "NCn1cnnc1Cc1ncccc1C(N)=O", "relative_enthalpy_kj_per_mol": 0}
{"isomer": "CC(=O)Nc1nc(NCc2cnccn2)c[nH]1", "relative_enthalpy_kj_per_mol": 6}
{"isomer": "CC(=O)N[C@@H](Nc1cccnc1)c1cn[nH]n1", "relative_enthalpy_kj_per_mol": 84}
{"isomer": "C=Cc1cn(C(=O)Nc2[nH]ccc2CN)nn1", "relative_enthalpy_kj_per_mol": 131}
{"isomer": "N#Cc1ncnnc1C(=O)N[C@@H]1CCCCN1", "relative_enthalpy_kj_per_mol": 160}
{"isomer": "CN(Cc1nccnn1)C(=O)n1cccc1N", "relative_enthalpy_kj_per_mol": 162}
{"isomer": "CCOc1cc(N)ccc1/C=N/c1nn[nH]n1", "relative_enthalpy_kj_per_mol": 194}
{"isomer": "CC(C)N(C(=O)c1c[nH]nn1)c1cccnn1", "relative_enthalpy_kj_per_mol": 209}
{"isomer": "c1cc(NC[C@@H]2COCc3[nH]cnc32)nnn1", "relative_enthalpy_kj_per_mol": 233}
{"isomer": "N#CN(O)c1cccn1CCCn1cncn1", "relative_enthalpy_kj_per_mol": 310}
{"isomer": "CCOc1cc(N(C)c2ccnnc2)nnn1", "relative_enthalpy_kj_per_mol": 344}
{"isomer": "O/N=C\\c1cn(CCCc2ccnnn2)cn1", "relative_enthalpy_kj_per_mol": 361}

## C11H11N3O2

{"isomer": "O=C(C[C@@H](O)c1ncn[nH]1)c1ccccc1", "relative_enthalpy_kj_per_mol": 0}
{"isomer": "O=C(Cc1ccccc1NO)n1cccn1", "relative_enthalpy_kj_per_mol": 165}